## Tautomers, calculated (gas phase, 298.15 K, ±0.03 eV)

{"tautomer_a": "COC1CCN(C(N)=O)CC1", "tautomer_b": "COC1CCN(C(=N)O)CC1", "delta_h_a_to_b_ev": 0.643, "delta_g_a_to_b_ev": 0.647, "b_at_equilibrium": "<1"}
{"tautomer_a": "NC(=O)N1CCC(c2ccccc2)CC1=O", "tautomer_b": "N=C(O)N1CCC(c2ccccc2)C=C1O", "delta_h_a_to_b_ev": 1.570, "delta_g_a_to_b_ev": 1.585, "b_at_equilibrium": "<1"}
{"tautomer_a": "NC(=O)N1CCC(c2ccccc2)CC1=O", "tautomer_b": "N=C(O)N1CCC(c2ccccc2)CC1=O", "delta_h_a_to_b_ev": 0.655, "delta_g_a_to_b_ev": 0.683, "b_at_equilibrium": "<1"}
{"tautomer_a": "NC(=O)N1CCC(c2ccccc2)CC1=O", "tautomer_b": "NC(=O)N1CCC(c2ccccc2)C=C1O", "delta_h_a_to_b_ev": 0.883, "delta_g_a_to_b_ev": 0.903, "b_at_equilibrium": "<1"}
{"tautomer_a": "CC(=O)CC(=O)c1cccc(C(N)=O)c1", "tautomer_b": "C=C(O)C=C(O)c1cccc(C(N)=O)c1", "delta_h_a_to_b_ev": 0.721, "delta_g_a_to_b_ev": 0.745, "b_at_equilibrium": "<1"}
{"tautomer_a": "CC(=O)CC(=O)c1cccc(C(N)=O)c1", "tautomer_b": "C=C(O)CC(=O)c1cccc(C(N)=O)c1", "delta_h_a_to_b_ev": 0.538, "delta_g_a_to_b_ev": 0.566, "b_at_equilibrium": "<1"}
{"tautomer_a": "CC(=O)CC(=O)c1cccc(C(N)=O)c1", "tautomer_b": "C=C(O)C=C(O)c1cccc(C(=N)O)c1", "delta_h_a_to_b_ev": 1.214, "delta_g_a_to_b_ev": 1.253, "b_at_equilibrium": "<1"}
{"tautomer_a": "CC(=O)CC(=O)c1cccc(C(N)=O)c1", "tautomer_b": "CC(=O)CC(=O)c1cccc(C(=N)O)c1", "delta_h_a_to_b_ev": 0.537, "delta_g_a_to_b_ev": 0.546, "b_at_equilibrium": "<1"}
{"tautomer_a": "COC(=O)c1ccc2cccc(O)c2c1", "tautomer_b": "COC(=O)C1C=CC2=CC=CC(=O)C2=C1", "delta_h_a_to_b_ev": 1.502, "delta_g_a_to_b_ev": 1.478, "b_at_equilibrium": "<1"}
{"tautomer_a": "COC(=O)c1ccc2cccc(O)c2c1", "tautomer_b": "COC(=O)c1ccc2c(c1)C(=O)C=CC2", "delta_h_a_to_b_ev": 0.395, "delta_g_a_to_b_ev": 0.372, "b_at_equilibrium": "<1"}
{"tautomer_a": "COC(=O)c1ccc2cccc(O)c2c1", "tautomer_b": "COC(O)=c1ccc2c(c1)C(=O)C=CC=2", "delta_h_a_to_b_ev": 1.800, "delta_g_a_to_b_ev": 1.785, "b_at_equilibrium": "<1"}
{"tautomer_a": "CN(C)CC(=O)NCc1ccc(N)cc1", "tautomer_b": "CN(C)C=C(O)NCc1ccc(N)cc1", "delta_h_a_to_b_ev": 0.992, "delta_g_a_to_b_ev": 0.972, "b_at_equilibrium": "<1"}
{"tautomer_a": "CN(C)CC(=O)NCc1ccc(N)cc1", "tautomer_b": "CN(C)CC(O)=NCc1ccc(N)cc1", "delta_h_a_to_b_ev": 0.629, "delta_g_a_to_b_ev": 0.619, "b_at_equilibrium": "<1"}
{"tautomer_a": "CSCNC(=O)NCOC(C)=O", "tautomer_b": "C=C(O)OCNC(=O)NCSC", "delta_h_a_to_b_ev": 1.237, "delta_g_a_to_b_ev": 1.245, "b_at_equilibrium": "<1"}
{"tautomer_a": "CSCNC(=O)NCOC(C)=O", "tautomer_b": "C=C(O)OCNC(O)=NCSC", "delta_h_a_to_b_ev": 1.800, "delta_g_a_to_b_ev": 1.841, "b_at_equilibrium": "<1"}
{"tautomer_a": "CSCNC(=O)NCOC(C)=O", "tautomer_b": "CSCN=C(O)NCOC(C)=O", "delta_h_a_to_b_ev": 0.748, "delta_g_a_to_b_ev": 0.759, "b_at_equilibrium": "<1"}
{"tautomer_a": "CSCNC(=O)NCOC(C)=O", "tautomer_b": "CSCNC(O)=NCOC(C)=O", "delta_h_a_to_b_ev": 0.693, "delta_g_a_to_b_ev": 0.731, "b_at_equilibrium": "<1"}
{"tautomer_a": "C=Cc1ccc(C(N)=O)nn1", "tautomer_b": "C=Cc1ccc(C(=N)O)nn1", "delta_h_a_to_b_ev": 0.507, "delta_g_a_to_b_ev": 0.533, "b_at_equilibrium": "<1"}
{"tautomer_a": "COCCC(=O)C=[N+]=[N-]", "tautomer_b": "COCC=C(O)C=[N+]=[N-]", "delta_h_a_to_b_ev": 0.472, "delta_g_a_to_b_ev": 0.465, "b_at_equilibrium": "<1"}